## Conformers, computed (gas phase, atoms numbered as in the SMILES, hydrogens last, ±0.004 eV)

### C=C[C@H](CCO)[C@]1(C(N)=O)ON(CO)C[C@@H]1NO

conformer	shape	relative energy (eV)
1	C1-C2-C3-C4 20°; C2-C3-C4-C5 164°; C3-C4-C5-O6 -52°; C4-C5-O6-H27 84°; C2-C3-C7-C8 -171°; hydrogen bond O6-H···O10 2.00 Å	0.000
2	C1-C2-C3-C4 -105°; C2-C3-C4-C5 -82°; C3-C4-C5-O6 56°; C4-C5-O6-H27 -71°; C2-C3-C7-C8 177°; hydrogen bond O6-H···O11 2.02 Å	0.064
3	C1-C2-C3-C4 32°; C2-C3-C4-C5 141°; C3-C4-C5-O6 -174°; C4-C5-O6-H27 -175°; C2-C3-C7-C8 178°; hydrogen bond N17-H···O14 2.07 Å	0.092
4	C1-C2-C3-C4 -123°; C2-C3-C4-C5 71°; C3-C4-C5-O6 -178°; C4-C5-O6-H27 -58°; C2-C3-C7-C8 79°; hydrogen bond O18-H···O10 1.85 Å	0.106
5	C1-C2-C3-C4 -121°; C2-C3-C4-C5 50°; C3-C4-C5-O6 55°; C4-C5-O6-H27 -76°; C2-C3-C7-C8 177°; hydrogen bond O18-H···O10 1.99 Å	0.108

### C=C[C@H](CCO)[C@@]1(C(N)=O)ON(CO)C[C@@H]1NO

conformer	shape	relative energy (eV)
1	C1-C2-C3-C4 -113°; C2-C3-C4-C5 -43°; C3-C4-C5-O6 -146°; C4-C5-O6-H27 -169°; C2-C3-C7-C8 -50°; hydrogen bond O14-H···O6 1.86 Å; hydrogen bond O18-H···O10 1.94 Å	0.000
2	C1-C2-C3-C4 -112°; C2-C3-C4-C5 162°; C3-C4-C5-O6 85°; C4-C5-O6-H27 -54°; C2-C3-C7-C8 75°; hydrogen bond O6-H···O11 1.93 Å	0.125
3	C1-C2-C3-C4 -108°; C2-C3-C4-C5 -67°; C3-C4-C5-O6 172°; C4-C5-O6-H27 176°; C2-C3-C7-C8 -60°; hydrogen bond N9-H···O18 2.09 Å; hydrogen bond O14-H···O10 1.88 Å	0.146
4	C1-C2-C3-C4 16°; C2-C3-C4-C5 71°; C3-C4-C5-O6 -178°; C4-C5-O6-H27 -59°; C2-C3-C7-C8 79°; hydrogen bond N9-H···O14 2.28 Å	0.249
5	C1-C2-C3-C4 21°; C2-C3-C4-C5 70°; C3-C4-C5-O6 180°; C4-C5-O6-H27 178°; C2-C3-C7-C8 -45°; hydrogen bond O18-H···O10 2.00 Å	0.257

### NC[C@H]1CCO[C@H]2CCCOC[C@]2(COc2ccccc2)C1

conformer	shape	relative energy (eV)
1	H23-N1-C2-C3 -171°; N1-C2-C3-C4 174°; C12-C13-C14-O15 -63°; C13-C14-O15-C16 179°; C14-O15-C16-C17 178°	0.000
2	H23-N1-C2-C3 160°; N1-C2-C3-C4 63°; C12-C13-C14-O15 64°; C13-C14-O15-C16 178°; C14-O15-C16-C17 2°	0.062
3	H23-N1-C2-C3 -61°; N1-C2-C3-C4 -58°; C12-C13-C14-O15 64°; C13-C14-O15-C16 179°; C14-O15-C16-C17 0°	0.076
4	H23-N1-C2-C3 -55°; N1-C2-C3-C4 176°; C12-C13-C14-O15 61°; C13-C14-O15-C16 155°; C14-O15-C16-C17 -67°	0.117
5	H23-N1-C2-C3 -65°; N1-C2-C3-C4 -52°; C12-C13-C14-O15 -56°; C13-C14-O15-C16 -110°; C14-O15-C16-C17 -35°	0.135

### NC[C@H]1CCO[C@H]2CCCOC[C@@]2(COc2ccccc2)C1

conformer	shape	relative energy (eV)
1	H23-N1-C2-C3 -58°; N1-C2-C3-C4 172°; C12-C13-C14-O15 70°; C13-C14-O15-C16 173°; C14-O15-C16-C17 -176°	0.000
2	H23-N1-C2-C3 -59°; N1-C2-C3-C4 57°; C12-C13-C14-O15 72°; C13-C14-O15-C16 179°; C14-O15-C16-C17 2°	0.036
3	H23-N1-C2-C3 -165°; N1-C2-C3-C4 -69°; C12-C13-C14-O15 72°; C13-C14-O15-C16 -113°; C14-O15-C16-C17 20°	0.121
4	H23-N1-C2-C3 -166°; N1-C2-C3-C4 -61°; C12-C13-C14-O15 -54°; C13-C14-O15-C16 177°; C14-O15-C16-C17 -177°	0.198
5	H23-N1-C2-C3 -57°; N1-C2-C3-C4 167°; C12-C13-C14-O15 -50°; C13-C14-O15-C16 -178°; C14-O15-C16-C17 -1°	0.200